Bonds broken and formed, calculated (isolated molecules, 298.15 K, bond dissociation enthalpies in kcal/mol, ±0.5 kcal/mol)

CC(N)CC(F)(F)F + S -> CC(N)CS + FC(F)F; broken C-C in CC(N)CC(F)(F)F 101.8, S-H in S 90.9; formed C-S in CC(N)CS 76.6, C-H in FC(F)F 106.6; ΔH 192.7 - 183.2 = 9.5 kcal/mol

C#CCOCF + [H][H] -> CF + C#CCO; broken C-O in C#CCOCF 95.0, H-H in [H][H] 104.1; formed C-H in CF 101.0, O-H in C#CCO 106.3; ΔH 199.1 - 207.3 = -8.2 kcal/mol

CC(=O)c1ncc(C(N)=O)cn1 + Br -> NC(=O)c1cnc(Br)nc1 + CC=O; broken C-C in CC(=O)c1ncc(C(N)=O)cn1 91.1, Br-H in Br 87.2; formed C-Br in NC(=O)c1cnc(Br)nc1 77.8, C-H in CC=O 89.1; ΔH 178.3 - 166.9 = 11.4 kcal/mol